**Computed torsional profiles of C[S@@](=O)/C=C/C=C=O (isolated molecules, the rest relaxed at each angle, atoms numbered as in the SMILES, hydrogens last, from a machine-learned potential, ±0.004 eV)**

C1-S2-C4-C5 angle (degrees)	torsional energy (eV)
0	0.191
30	0.194
60	0.197
90	0.121
120	0.061
150	0.091
180	0.169
210	0.088
240	0.000
270	0.060
300	0.187
330	0.226